# Proton affinities of CC(C)CC=CC(N)=O (calculated, isolated molecules, 298.15 K, ±0.5 kcal/mol)

ion formed: atom | proton affinity (kcal/mol)
CC(C)CC=CC(N)=[OH+]: O | 216.2